Bond lengths and angles, calculated (gas phase, atoms numbered as in the SMILES, hydrogens last)

CC(=O)O[C@H](CO)CCC=O

| bond | length (Å) |
| --- | --- |
| C1-C2 | 1.499 |
| C2=O3 | 1.205 |
| C2-O4 | 1.345 |
| O4-C5 | 1.440 |
| C5-C6 | 1.522 |
| C6-O7 | 1.407 |
| C5-C8 | 1.519 |
| C8-C9 | 1.524 |
| C9-C10 | 1.501 |
| C10=O11 | 1.210 |
| C1-H12 | 1.084 |
| C1-H13 | 1.088 |
| C1-H14 | 1.088 |
| C5-H15 | 1.092 |
| C6-H16 | 1.088 |
| C6-H17 | 1.096 |
| O7-H18 | 0.963 |
| C8-H19 | 1.090 |
| C8-H20 | 1.089 |
| C9-H21 | 1.095 |
| C9-H22 | 1.095 |
| C10-H23 | 1.103 |

| angle | value (degrees) |
| --- | --- |
| C1-C2-O3 | 125.4 |
| C1-C2-O4 | 110.7 |
| O3-C2-O4 | 123.8 |
| C2-O4-C5 | 116.2 |
| O4-C5-C6 | 109.7 |
| O4-C5-C8 | 105.2 |
| C6-C5-C8 | 115.0 |
| C5-C6-O7 | 113.3 |
| C5-C8-C9 | 113.5 |
| C8-C9-C10 | 116.1 |
| C9-C10-O11 | 125.3 |

CC(=O)OC[C@H](CCC#N)C(C)=O

| bond | length (Å) |
| --- | --- |
| C1-C2 | 1.495 |
| C2=O3 | 1.204 |
| C2-O4 | 1.354 |
| O4-C5 | 1.433 |
| C5-C6 | 1.532 |
| C6-C7 | 1.523 |
| C7-C8 | 1.532 |
| C8-C9 | 1.463 |
| C9#N10 | 1.156 |
| C6-C11 | 1.523 |
| C11-C12 | 1.503 |
| C11=O13 | 1.212 |
| C1-H14 | 1.090 |
| C1-H15 | 1.087 |
| C1-H16 | 1.084 |
| C5-H17 | 1.088 |
| C5-H18 | 1.088 |
| C6-H19 | 1.092 |
| C7-H20 | 1.090 |
| C7-H21 | 1.089 |
| C8-H22 | 1.089 |
| C8-H23 | 1.089 |
| C12-H24 | 1.085 |
| C12-H25 | 1.090 |
| C12-H26 | 1.092 |

| angle | value (degrees) |
| --- | --- |
| C1-C2-O3 | 126.0 |
| C1-C2-O4 | 111.3 |
| O3-C2-O4 | 122.7 |
| C2-O4-C5 | 114.6 |
| O4-C5-C6 | 111.6 |
| C5-C6-C7 | 113.1 |
| C5-C6-C11 | 106.8 |
| C7-C6-C11 | 111.0 |
| C6-C7-C8 | 114.2 |
| C7-C8-C9 | 112.2 |
| C8-C9-N10 | 177.9 |
| C6-C11-C12 | 116.0 |
| C6-C11-O13 | 121.2 |
| C12-C11-O13 | 122.8 |